Computed bonds broken and formed (gas phase, 298.15 K, bond dissociation enthalpies in kcal/mol, ±0.5 kcal/mol):

Oc1cncc(F)c1 + F → FF + Oc1cccnc1
Broken: F-C in Oc1cncc(F)c1 125.2, F-H in F 136.3
Formed: F-F in FF 38.3, C-H in Oc1cccnc1 113.0
ΔH = 261.5 - 151.3 = 110.2 kcal/mol